## Conformers (computed, gas phase, atoms numbered as in the SMILES, hydrogens last, from a machine-learned potential, ±0.1 kcal/mol)

### CC(=O)[C@@H]1C=CCC[C@H]1Cl

{"conformer": "1", "shape": "C1-C2-C4-C5 -55°", "delta_e_kcal_per_mol": 0.00}
{"conformer": "2", "shape": "C1-C2-C4-C5 -90°", "delta_e_kcal_per_mol": 0.51}
{"conformer": "3", "shape": "C1-C2-C4-C5 86°", "delta_e_kcal_per_mol": 1.02}
{"conformer": "4", "shape": "C1-C2-C4-C5 71°", "delta_e_kcal_per_mol": 3.34}

### CS(=O)(=O)COC(=O)OCc1ccc(C#N)cc1

{"conformer": "1", "shape": "C1-S2-C5-O6 -63°; S2-C5-O6-C7 -91°; C5-O6-C7-O8 -14°; O6-C7-O9-C10 -176°; C7-O9-C10-C11 98°", "delta_e_kcal_per_mol": 0.00}
{"conformer": "2", "shape": "C1-S2-C5-O6 63°; S2-C5-O6-C7 96°; C5-O6-C7-O8 10°; O6-C7-O9-C10 -177°; C7-O9-C10-C11 80°", "delta_e_kcal_per_mol": 0.48}
{"conformer": "3", "shape": "C1-S2-C5-O6 -63°; S2-C5-O6-C7 -96°; C5-O6-C7-O8 -12°; O6-C7-O9-C10 180°; C7-O9-C10-C11 176°", "delta_e_kcal_per_mol": 1.39}
{"conformer": "4", "shape": "C1-S2-C5-O6 -63°; S2-C5-O6-C7 -97°; C5-O6-C7-O8 -12°; O6-C7-O9-C10 179°; C7-O9-C10-C11 177°", "delta_e_kcal_per_mol": 1.40}
{"conformer": "5", "shape": "C1-S2-C5-O6 80°; S2-C5-O6-C7 -91°; C5-O6-C7-O8 3°; O6-C7-O9-C10 -179°; C7-O9-C10-C11 179°", "delta_e_kcal_per_mol": 1.98}

### CC(C)NC(N)=O

{"conformer": "1", "shape": "C1-C2-N4-C5 -73°; C2-N4-C5-N6 169°; N4-C5-N6-H16 166°", "delta_e_kcal_per_mol": 0.00}
{"conformer": "2", "shape": "C1-C2-N4-C5 -172°; C2-N4-C5-N6 24°; N4-C5-N6-H16 29°", "delta_e_kcal_per_mol": 1.55}
{"conformer": "3", "shape": "C1-C2-N4-C5 53°; C2-N4-C5-N6 31°; N4-C5-N6-H16 167°", "delta_e_kcal_per_mol": 4.31}